# Geometry (computed, isolated molecules, Å, at the energy minimum)

## CN(C)[C@H]1C[C@H]2[C@@H](CSC[C@H]2OC[C@@H]2CC[C@@H](C)CC2)C[C@@H]1O, C19H35NO2S

58
C19H35NO2S
H -5.457 3.393 -3.246
C 3.974 0.523 1.254
C 4.091 -2.587 1.463
H -1.919 -0.221 -1.974
H -2.633 -0.726 0.929
C 4.737 -2.473 -0.820
C 0.013 -1.030 1.314
H -2.715 2.096 -2.833
C -5.356 2.332 -3.476
H 3.129 -3.080 1.250
C -1.991 -0.860 0.049
H -3.459 3.206 -1.694
C -4.729 1.576 -2.315
H -1.731 1.796 -0.568
H 5.145 -1.825 -1.594
H -5.583 -0.331 -2.858
H -4.607 -0.633 -0.602
S -0.696 0.845 3.265
C 3.713 -0.530 0.177
H -1.939 -1.935 -0.173
C -3.954 -0.682 -1.481
H 4.835 -3.369 1.613
H 0.033 -2.108 1.088
H 5.450 -3.276 -0.633
H 0.757 1.472 0.882
C 1.441 -0.500 1.304
H 3.996 -2.039 2.399
C -2.714 1.386 -0.801
H 4.015 0.041 2.237
H 1.947 -1.002 2.136
H -3.323 1.501 0.102
H 2.046 -1.851 -0.274
H 5.476 1.690 1.676
H 3.811 -2.931 -1.202
C -2.591 -0.102 -1.116
H -1.621 -1.250 2.741
N 4.545 -1.714 0.399
O 5.238 1.100 0.958
H 1.062 2.394 3.176
C 2.199 -0.809 0.021
H 4.085 -0.083 -0.747
C 1.477 1.012 1.560
H -3.855 -1.739 -1.743
C 2.877 1.579 1.247
H 3.131 2.367 1.960
C -4.600 0.088 -2.628
H -5.380 1.679 -1.439
H 2.882 2.043 0.258
H 1.783 -0.201 -0.783
C -3.362 2.148 -1.950
H 1.672 0.824 3.711
H -3.990 -0.027 -3.530
C -0.601 -0.868 2.706
C 1.026 1.321 2.981
O -0.694 -0.359 0.296
H -4.734 2.241 -4.369
H -6.345 1.941 -3.716
H -0.010 -1.456 3.412

Rotational constants (GHz): 0.380, 0.108, 0.100

## NC(=O)[C@H]1CC[C@@H](Oc2ccccc2)C1=O, C12H13NO3

29
C12H13NO3
C 0.070 -4.304 0.608
H 1.716 3.144 -3.251
C -1.410 2.665 0.016
H -1.228 -3.324 -0.809
C -0.720 0.388 0.228
H -1.506 2.890 1.079
O -0.602 3.639 -2.481
C 0.802 -1.730 1.378
H -2.818 0.979 0.223
H 1.442 -4.984 2.119
C 1.000 -4.129 1.630
C 0.499 1.204 -0.209
H -0.729 0.354 1.325
C 0.283 3.123 -1.832
H 2.150 2.304 -1.800
O 1.599 0.761 -0.432
O -0.755 -0.906 -0.312
H -1.997 1.083 -1.340
C -1.882 1.235 -0.265
C 0.064 2.656 -0.384
C -0.135 -1.920 0.369
H 0.698 3.287 0.242
H -1.964 3.407 -0.551
H -0.219 -5.300 0.302
N 1.552 2.960 -2.277
H 1.134 -0.741 1.652
C -0.499 -3.208 -0.020
H 2.092 -2.692 2.786
C 1.360 -2.843 2.006

Rotational constants (GHz): 1.395, 0.267, 0.252

## C=C(C)/C=C(\C)O, C6H10O

17
C6H10O
H 0.840 1.346 -1.410
H 1.939 -2.154 0.440
C -0.370 -0.768 -0.172
H -2.637 -1.521 -0.394
C 1.472 0.782 -0.739
H -0.649 1.871 0.379
H -1.851 1.934 -0.917
C 1.016 -0.291 -0.081
H 2.498 1.105 -0.628
C -1.586 1.455 0.026
H -0.497 -1.847 -0.220
H 1.562 -1.133 1.816
H -2.381 1.671 0.739
C -1.484 -0.020 -0.148
O -2.731 -0.575 -0.254
H 2.940 -0.736 0.775
C 1.921 -1.119 0.787

Rotational constants (GHz): 4.834, 1.618, 1.326

## CCNC(=S)NC1CCC1, C7H14N2S

24
C7H14N2S
C 0.488 1.400 -0.502
H 2.475 -0.352 -3.769
H 0.919 0.367 -3.337
H 3.097 -0.416 -1.340
H -1.492 0.631 3.373
H 0.329 -0.085 1.851
H 2.715 1.228 -1.857
H -1.063 2.067 0.555
H -2.565 0.856 1.974
H 1.295 -1.296 -2.854
H 1.094 -0.497 -0.135
N -0.438 1.284 0.479
C 1.709 -0.298 -2.996
C -1.285 -1.142 0.821
C -1.744 0.266 2.381
N 1.317 0.343 -0.641
H -1.438 -1.841 2.893
H -0.650 -1.971 0.512
S 0.572 2.782 -1.438
H -1.979 -0.895 0.018
C -2.006 -1.243 2.182
H -3.039 -1.578 2.181
C 2.302 0.235 -1.702
C -0.613 0.154 1.349

Rotational constants (GHz): 1.875, 0.631, 0.510